Conformers, calculated (isolated molecules, atoms numbered as in the SMILES, hydrogens last, machine-learned potential, ±0.4 kJ/mol)

**C#C[C@@H]1CN(S(C)(=O)=O)CCO1**

conformer,shape,energy above the lowest (kJ/mol)
1,C4-N5-S6-C7 -70°; C2 on C3 equatorial; S6 on N5 equatorial,0.0
2,C4-N5-S6-C7 85°; C2 on C3 equatorial; S6 on N5 equatorial,7.0
3,C4-N5-S6-C7 140°; C2 on C3 equatorial; S6 on N5 equatorial,7.4
4,C4-N5-S6-C7 73°,28.7
5,C4-N5-S6-C7 -73°,30.1

**C#CN1CCO[C@@H](Br)C1**

conformer,shape,energy above the lowest (kJ/mol)
1,differs in other angles,0.0
2,differs in other angles,9.7
3,differs in other angles,10.4
4,differs in other angles,23.5

**C#CN1CCO[C@@H](C#N)C1**

conformer,shape,energy above the lowest (kJ/mol)
1,differs in other angles,0.0
2,differs in other angles,25.0
3,differs in other angles,25.6

**C#CN1CCO[C@@H](C(=O)O)C1**

conformer,shape,energy above the lowest (kJ/mol)
1,O6-C7-C8-O9 175°; C7-C8-O10-H18 1°; hydrogen bond O10-H···O6 1.91 Å,0.0
2,O6-C7-C8-O9 -1°; C7-C8-O10-H18 179°,4.5
3,O6-C7-C8-O9 171°; C7-C8-O10-H18 -177°,7.3
4,O6-C7-C8-O9 146°; C7-C8-O10-H18 -178°,7.7
5,O6-C7-C8-O9 8°; C7-C8-O10-H18 -179°,8.3

**C#CN1CCO[C@@H](C(F)(F)F)C1**

conformer,shape,energy above the lowest (kJ/mol)
1,O6-C7-C8-F9 -178°,0.0
2,O6-C7-C8-F9 -52°,9.4
3,O6-C7-C8-F9 -60°,21.8
4,O6-C7-C8-F9 62°,22.2

**C#CN1CCO[C@@H](C(N)=O)C1**

conformer,shape,energy above the lowest (kJ/mol)
1,O6-C7-C8-N9 -5°; C7-C8-N9-H18 180°,0.0
2,O6-C7-C8-N9 98°; C7-C8-N9-H18 -5°; hydrogen bond N9-H···N3 2.14 Å,21.4
3,O6-C7-C8-N9 4°; C7-C8-N9-H18 -4°,27.2